Conformers (computed, gas phase, atoms numbered as in the SMILES, hydrogens last, machine-learned potential, ±0.1 kcal/mol)

Nc1ccc(C(=O)CC(=O)CCl)cc1

{"conformer": "1", "shape": "H15-N1-C2-C3 159°; C4-C5-C6-O7 -178°; C5-C6-C8-C9 172°; C6-C8-C9-O10 119°; C8-C9-C11-Cl12 -30°", "energy_above_the_lowest_kcal_per_mol": 0.00}
{"conformer": "2", "shape": "H15-N1-C2-C3 -159°; C4-C5-C6-O7 -1°; C5-C6-C8-C9 178°; C6-C8-C9-O10 116°; C8-C9-C11-Cl12 -36°", "energy_above_the_lowest_kcal_per_mol": 0.03}
{"conformer": "3", "shape": "H15-N1-C2-C3 -160°; C4-C5-C6-O7 -169°; C5-C6-C8-C9 -90°; C6-C8-C9-O10 101°; C8-C9-C11-Cl12 -71°", "energy_above_the_lowest_kcal_per_mol": 0.66}

Nc1ccc(C(=O)CC(=O)Cl)cc1

{"conformer": "1", "shape": "H14-N1-C2-C3 -23°; C4-C5-C6-O7 -174°; C5-C6-C8-C9 64°; C6-C8-C9-O10 -123°", "energy_above_the_lowest_kcal_per_mol": 0.00}
{"conformer": "2", "shape": "H14-N1-C2-C3 160°; C4-C5-C6-O7 -178°; C5-C6-C8-C9 175°; C6-C8-C9-O10 100°", "energy_above_the_lowest_kcal_per_mol": 0.44}
{"conformer": "3", "shape": "H14-N1-C2-C3 23°; C4-C5-C6-O7 2°; C5-C6-C8-C9 72°; C6-C8-C9-O10 8°", "energy_above_the_lowest_kcal_per_mol": 0.45}
{"conformer": "4", "shape": "H14-N1-C2-C3 -23°; C4-C5-C6-O7 1°; C5-C6-C8-C9 75°; C6-C8-C9-O10 5°", "energy_above_the_lowest_kcal_per_mol": 0.56}

Nc1ccc(C(=O)CC(=O)OC(F)(F)F)cc1

{"conformer": "1", "shape": "H18-N1-C2-C3 160°; C4-C5-C6-O7 6°; C5-C6-C8-C9 62°; C6-C8-C9-O10 -126°; C8-C9-O11-C12 -179°", "energy_above_the_lowest_kcal_per_mol": 0.00}
{"conformer": "2", "shape": "H18-N1-C2-C3 -160°; C4-C5-C6-O7 2°; C5-C6-C8-C9 177°; C6-C8-C9-O10 101°; C8-C9-O11-C12 175°", "energy_above_the_lowest_kcal_per_mol": 0.01}
{"conformer": "3", "shape": "H18-N1-C2-C3 -159°; C4-C5-C6-O7 174°; C5-C6-C8-C9 -62°; C6-C8-C9-O10 127°; C8-C9-O11-C12 179°", "energy_above_the_lowest_kcal_per_mol": 0.08}
{"conformer": "4", "shape": "H18-N1-C2-C3 159°; C4-C5-C6-O7 -178°; C5-C6-C8-C9 71°; C6-C8-C9-O10 13°; C8-C9-O11-C12 -178°", "energy_above_the_lowest_kcal_per_mol": 0.89}
{"conformer": "5", "shape": "H18-N1-C2-C3 -24°; C4-C5-C6-O7 0°; C5-C6-C8-C9 76°; C6-C8-C9-O10 -1°; C8-C9-O11-C12 -179°", "energy_above_the_lowest_kcal_per_mol": 0.94}

Nc1ccc(C(=O)CC(=O)[SiH3])cc1

{"conformer": "1", "shape": "H14-N1-C2-C3 -159°; C4-C5-C6-O7 178°; C5-C6-C8-C9 -174°; C6-C8-C9-O10 136°", "energy_above_the_lowest_kcal_per_mol": 0.00}
{"conformer": "2", "shape": "H14-N1-C2-C3 24°; C4-C5-C6-O7 -169°; C5-C6-C8-C9 -86°; C6-C8-C9-O10 117°", "energy_above_the_lowest_kcal_per_mol": 0.67}
{"conformer": "3", "shape": "H14-N1-C2-C3 23°; C4-C5-C6-O7 170°; C5-C6-C8-C9 87°; C6-C8-C9-O10 -119°", "energy_above_the_lowest_kcal_per_mol": 0.73}
{"conformer": "4", "shape": "H14-N1-C2-C3 -24°; C4-C5-C6-O7 -11°; C5-C6-C8-C9 91°; C6-C8-C9-O10 -117°", "energy_above_the_lowest_kcal_per_mol": 0.73}

Nc1ccc(C(=O)CC(=O)c2ccccc2)cc1

{"conformer": "1", "shape": "H19-N1-C2-C3 24°; C4-C5-C6-O7 0°; C5-C6-C8-C9 71°; C6-C8-C9-O10 -109°; C8-C9-C11-C12 178°", "energy_above_the_lowest_kcal_per_mol": 0.00}
{"conformer": "2", "shape": "H19-N1-C2-C3 159°; C4-C5-C6-O7 179°; C5-C6-C8-C9 -68°; C6-C8-C9-O10 114°; C8-C9-C11-C12 -4°", "energy_above_the_lowest_kcal_per_mol": 0.04}
{"conformer": "3", "shape": "H19-N1-C2-C3 23°; C4-C5-C6-O7 -179°; C5-C6-C8-C9 69°; C6-C8-C9-O10 -112°; C8-C9-C11-C12 1°", "energy_above_the_lowest_kcal_per_mol": 0.05}
{"conformer": "4", "shape": "H19-N1-C2-C3 -24°; C4-C5-C6-O7 2°; C5-C6-C8-C9 68°; C6-C8-C9-O10 -112°; C8-C9-C11-C12 2°", "energy_above_the_lowest_kcal_per_mol": 0.07}

O=C(Br)CC(=O)C(=O)O

{"conformer": "1", "shape": "O1-C2-C4-C5 7°; C2-C4-C5-O6 -109°; C4-C5-C7-O8 5°; C5-C7-O9-H12 0°; hydrogen bond O9-H···O6 2.08 Å", "energy_above_the_lowest_kcal_per_mol": 0.00}
{"conformer": "2", "shape": "O1-C2-C4-C5 141°; C2-C4-C5-O6 131°; C4-C5-C7-O8 -2°; C5-C7-O9-H12 0°; hydrogen bond O9-H···O6 2.08 Å", "energy_above_the_lowest_kcal_per_mol": 0.20}
{"conformer": "3", "shape": "O1-C2-C4-C5 103°; C2-C4-C5-O6 -11°; C4-C5-C7-O8 -1°; C5-C7-O9-H12 0°; hydrogen bond O9-H···O6 2.06 Å", "energy_above_the_lowest_kcal_per_mol": 0.49}